## Computed conformers (gas phase, atoms numbered as in the SMILES, hydrogens last, ±0.1 kcal/mol)

### C[C@H]1CO[C@@H](C)S1

conformer: shape | ΔE (kcal/mol)
- 1: differs in other angles | 0.00
- 2: differs in other angles | 1.31

### CCOC[C@](CN)(CC#N)c1cc(Cc2csnc2F)cc(Br)n1

- 1: C1-C2-O3-C4 -177°; C2-O3-C4-C5 -177°; O3-C4-C5-C6 -179°; C4-C5-C6-N7 -67°; C5-C6-N7-H34 148° | 0.00
- 2: C1-C2-O3-C4 180°; C2-O3-C4-C5 175°; O3-C4-C5-C6 52°; C4-C5-C6-N7 50°; C5-C6-N7-H34 -78° | 0.93
- 3: C1-C2-O3-C4 180°; C2-O3-C4-C5 175°; O3-C4-C5-C6 176°; C4-C5-C6-N7 -68°; C5-C6-N7-H34 -92° | 1.13
- 4: C1-C2-O3-C4 -69°; C2-O3-C4-C5 -165°; O3-C4-C5-C6 -59°; C4-C5-C6-N7 -172°; C5-C6-N7-H34 -168° | 2.97
- 5: C1-C2-O3-C4 -72°; C2-O3-C4-C5 -171°; O3-C4-C5-C6 -59°; C4-C5-C6-N7 179°; C5-C6-N7-H34 67° | 3.80